Conformers, computed (gas phase, atoms numbered as in the SMILES, hydrogens last, from a machine-learned potential, ±0.1 kcal/mol)

CC(C)c1ccc(N[C@H]2CCS2)c(C#CC2COC2)c1

conformer: shape, relative energy (kcal/mol)
1: C1-C2-C4-C5 -61°; C6-C7-N8-C9 -13°; C7-N8-C9-C10 -176°, 0.00
2: C1-C2-C4-C5 -123°; C6-C7-N8-C9 -14°; C7-N8-C9-C10 -175°, 0.10
3: C1-C2-C4-C5 -59°; C6-C7-N8-C9 -12°; C7-N8-C9-C10 -176°, 0.20
4: C1-C2-C4-C5 111°; C6-C7-N8-C9 -13°; C7-N8-C9-C10 -175°, 0.23

c1cc(/N=N/[C@H]2CN[C@@H]3[C@@H]4CCC[C@H]4[C@@H](C[C@H]4CN4)[C@H]3C2)cnn1

1: C2-C3-N4-N5 -23°; N4-N5-C6-C7 112°; C14-C15-C16-C17 -81°; C15-C16-C17-C18 -148°; N5 on C6 equatorial; C10 on C9 equatorial; C15 on C20 equatorial, 0.00
2: C2-C3-N4-N5 158°; N4-N5-C6-C7 116°; C14-C15-C16-C17 -174°; C15-C16-C17-C18 -168°; N5 on C6 equatorial; C10 on C9 equatorial; C15 on C20 equatorial, 0.40
3: C2-C3-N4-N5 -167°; N4-N5-C6-C7 116°; C14-C15-C16-C17 -177°; C15-C16-C17-C18 -169°; N5 on C6 equatorial; C10 on C9 equatorial; C15 on C20 equatorial, 0.44
4: C2-C3-N4-N5 14°; N4-N5-C6-C7 122°; C14-C15-C16-C17 -167°; C15-C16-C17-C18 85°; N5 on C6 equatorial; C10 on C9 equatorial; C15 on C20 equatorial, 0.50
5: C2-C3-N4-N5 160°; N4-N5-C6-C7 128°; C14-C15-C16-C17 -80°; C15-C16-C17-C18 -147°; N5 on C6 equatorial; C10 on C9 equatorial; C15 on C20 equatorial, 0.66